One bond to hydrogen stretched or pressed, calculated positions (Å) and forces (eV/Å, ±0.009). Atoms in the order of the SMILES, hydrogens last

molecule,bond,relaxed length (Å),length (Å),"force on H, away from its neighbour (eV/Å)",energy above the relaxed shape (eV)
C#CC/N=C/C=C/CC,C3–H12,1.092,1.418,-4.322,0.964

C#CC/N=C/C=C/CC:

atom x y z Fx Fy Fz
C1 -0.727 4.896 -0.046 0.018 0.104 0.079
C2 -0.804 3.890 -0.703 -0.282 -0.306 -0.342
C3 -0.877 2.671 -1.509 -2.833 0.091 -1.731
N4 -0.987 1.490 -0.664 -0.245 0.284 -0.228
C5 -0.036 0.647 -0.760 0.048 -0.041 -0.053
C6 -0.027 -0.582 0.020 0.008 0.054 0.011
C7 0.974 -1.465 -0.081 0.006 0.002 -0.007
C8 1.088 -2.756 0.667 -0.004 0.003 0.019
C9 -0.059 -3.050 1.619 -0.029 0.009 -0.014
H10 -0.665 5.779 0.539 0.009 -0.012 -0.004
H11 -0.004 2.625 -2.172 -0.258 0.002 -0.174
H12 -2.035 2.735 -2.325 3.545 -0.170 2.466
H13 0.814 0.810 -1.434 -0.007 -0.008 -0.015
H14 -0.868 -0.737 0.682 -0.011 0.001 0.003
H15 1.785 -1.238 -0.766 0.010 -0.004 -0.005
H16 1.183 -3.565 -0.063 0.001 -0.006 -0.003
H17 2.035 -2.751 1.215 -0.001 0.006 -0.009
H18 -0.145 -2.278 2.383 0.005 -0.004 -0.008
H19 -1.008 -3.102 1.086 0.015 -0.003 0.015
H20 0.097 -4.003 2.121 0.004 -0.004 -0.001